Bond dissociation enthalpy by substituent, computed (gas phase, 298.15 K, machine-learned potential, ±0.5 kcal/mol)

| substituent | molecule | product | bond dissociation enthalpy (kcal/mol) |
| --- | --- | --- | --- |
| methyl | Cc1ccncc1F | Cc1c[c]ncc1F + [H] | 108.3 |
| bromo | Fc1cnccc1Br | Fc1cn[c]cc1Br + [H] | 108.6 |
| fluoro | Fc1ccncc1F | Fc1c[c]ncc1F + [H] | 108.7 |
| chloro | Fc1cnccc1Cl | Fc1cn[c]cc1Cl + [H] | 108.7 |
| acetyl | CC(=O)c1ccncc1F | CC(=O)c1c[c]ncc1F + [H] | 109.2 |

| substituent | molecule | product | bond dissociation enthalpy (kcal/mol) |
| --- | --- | --- | --- |
| carboxy | O=C(O)CNS(=O)(=O)C[N+](=O)[O-] | [NH]CC(=O)O + O=[N+]([O-])C[S](=O)=O | 78.3 |
| fluoro | O=[N+]([O-])CS(=O)(=O)NCF | O=[N+]([O-])C[S](=O)=O + [NH]CF | 78.5 |
| ethynyl | C#CCNS(=O)(=O)C[N+](=O)[O-] | C#CC[NH] + O=[N+]([O-])C[S](=O)=O | 79.0 |
| methoxy | COCNS(=O)(=O)C[N+](=O)[O-] | COC[NH] + O=[N+]([O-])C[S](=O)=O | 80.6 |
| dimethylamino | CN(C)CNS(=O)(=O)C[N+](=O)[O-] | CN(C)C[NH] + O=[N+]([O-])C[S](=O)=O | 81.4 |

| substituent | molecule | product | bond dissociation enthalpy (kcal/mol) |
| --- | --- | --- | --- |
| 4-fluorophenyl | NCC#Cc1ccc(F)cc1 | [CH2]N + [C]#Cc1ccc(F)cc1 | 114.3 |
| isopropyl | CC(C)C#CCN | [C]#CC(C)C + [CH2]N | 116.1 |
| allyl | C=CCC#CCN | [C]#CCC=C + [CH2]N | 116.5 |
| H | aminomethylacetylene (C#CCN) | [C]#C + [CH2]N | 116.9 |
| cyanomethyl | N#CCC#CCN | [C]#CCC#N + [CH2]N | 118.1 |